# Electron affinities of radicals (computed, isolated molecules, 298.15 K, ±1.9 kJ/mol)

| radical | anion | electron affinity (kJ/mol) |
| --- | --- | --- |
| CCCO[CH]C#N | CCCO[CH-]C#N | 117 |
| CCCO[CH]C(=O)OC | CCCO[CH-]C(=O)OC | 131 |